Geometry (calculated, gas phase, Å, at the energy minimum):

40
C11H18N4O7
O 1.193 0.113 -2.870
H 3.310 -2.942 -1.935
C -0.877 -1.364 -1.791
H 2.177 0.764 0.239
H 1.296 3.249 1.685
C 2.397 -1.841 0.211
O -1.510 -2.280 0.300
C 1.229 -0.193 -1.473
H -3.735 1.508 1.934
H -2.177 3.122 3.029
C 2.664 -2.114 -2.185
H 2.073 0.382 -3.146
N -0.145 -0.397 -1.066
N 1.403 -1.663 1.113
O -1.023 2.600 1.442
N -2.422 -0.029 2.298
H 1.557 -2.054 2.026
H 2.496 -1.875 -3.224
C -1.715 2.221 2.635
O -3.465 -0.831 1.841
N -1.822 -2.135 -0.874
H -1.668 0.875 -0.359
C -2.754 1.201 2.288
O -2.824 -2.589 -1.393
H 0.308 2.794 -0.673
O 1.218 2.316 1.909
C 0.329 1.769 -0.303
C 1.643 1.046 -0.665
O 3.481 -2.318 0.499
C 0.116 1.811 1.202
H -0.219 -2.125 -2.208
H -3.037 -1.684 1.709
H -0.030 0.798 1.583
C -0.764 0.928 -0.964
H 0.458 -1.492 0.805
H -1.532 -0.971 -2.567
H -1.014 1.829 3.371
H 2.309 1.664 -1.264
H -1.020 1.315 -1.954
C 2.097 -1.408 -1.205

Structure: C=C(C(N)=O)[C@]1(O)C[C@H]([C@@H](O)OC/C=N/O)CN1C[N+](=O)[O-]

39
C11H22N2O3Si
C -0.689 -2.061 -0.703
H -0.530 4.484 -0.676
C -0.545 -3.971 -1.619
H 4.725 -0.234 -0.307
H 4.375 -0.449 -2.037
O -3.352 -2.047 0.603
Si 0.544 1.047 0.590
C 0.659 2.706 -0.247
H -3.020 -0.750 -0.984
H 0.860 1.815 2.912
C -0.628 3.532 -0.156
N -1.269 -3.330 -0.765
H -1.002 -1.201 1.220
O 0.470 -3.263 -2.138
C -2.760 -0.876 0.075
H 0.090 0.233 2.897
H -1.464 2.994 -0.601
H 3.789 -1.627 -0.862
C 0.368 -2.029 -1.545
C 3.971 -0.566 -1.032
H -2.939 -2.807 0.172
H 2.848 1.114 -1.206
H -0.857 1.673 2.530
H 1.100 -1.282 -1.801
C -3.296 0.289 0.873
H -0.661 -4.986 -1.954
H 2.895 0.496 1.189
H 1.989 -0.924 0.707
H 0.912 2.538 -1.297
H -2.923 1.234 0.486
C -1.231 -0.973 0.170
H 1.496 3.262 0.188
O -0.650 0.253 -0.224
H -0.888 3.749 0.881
C 2.175 0.124 0.442
N 2.711 0.154 -0.919
C 0.117 1.203 2.397
H -4.383 0.288 0.822
H -3.004 0.188 1.919

Structure: CC[Si@](C)(CNC)O[C@H](c1cocn1)[C@H](C)O